Computed enthalpies of isomers of C6H11NO2 (gas phase, 298.15 K, machine-learned potential, ±0.19 kcal/mol)

isomer: ΔH relative to the lowest isomer listed (kcal/mol)
CCC/C=C\C[N+](=O)[O-]: 1.0
CCC/C=C/C[N+](=O)[O-]: 0.0